Computed positions (Å), relaxed molecules. Atoms in no particular order

28
C12H11F3O2
C -0.19 -1.94 4.03
H 2.06 -0.30 -3.51
H 0.62 2.58 -0.68
H 2.02 0.56 -1.20
H 2.24 1.85 -2.39
C 0.31 1.88 -1.46
H -2.19 -2.15 2.22
F 0.45 -1.24 4.97
F -1.36 -2.34 4.54
O -2.82 0.68 -2.28
H 1.20 1.20 0.93
C -1.58 -0.73 0.74
C -1.86 0.81 -1.64
C 0.45 0.47 1.19
C -0.63 0.23 0.35
C -1.45 -1.42 1.93
H 0.19 0.28 -4.80
C -0.77 0.97 -0.91
C 1.16 0.15 -3.10
H -2.43 -0.94 0.10
H -0.11 2.48 -2.26
H 1.43 -0.02 3.04
O 0.46 0.88 -4.11
C -0.36 -1.16 2.77
F 0.54 -3.06 3.83
C 0.59 -0.22 2.39
C 1.53 1.12 -2.00
H 0.52 -0.64 -2.70

Bonds of each atom but hydrogen, with their lengths:
C1: F8 1.34, F9 1.34, C24 1.49, F25 1.35
C6: H3 1.09, C18 1.52, H21 1.08, C27 1.54
F8: C1 1.34
F9: C1 1.34
O10: C13 1.16
C12: C15 1.41, C16 1.38, H20 1.08
C13: O10 1.16, C18 1.32
C14: H11 1.08, C15 1.39, C26 1.39
C15: C12 1.41, C14 1.39, C18 1.47
C16: H7 1.08, C12 1.38, C24 1.40
C18: C6 1.52, C13 1.32, C15 1.47
C19: H2 1.09, O23 1.43, C27 1.51, H28 1.09
O23: H17 0.95, C19 1.43
C24: C1 1.49, C16 1.40, C26 1.39
F25: C1 1.35
C26: C14 1.39, H22 1.08, C24 1.39
C27: H4 1.09, H5 1.09, C6 1.54, C19 1.51

Double bonds: O10=C13, C13=C18
Aromatic bonds: C12:C15, C12:C16, C14:C15, C14:C26, C16:C24, C24:C26

SMILES: O=C=C(CCCO)c1ccc(C(F)(F)F)cc1

Atoms in the order of the SMILES: O10, C13, C18, C6, C27, C19, O23, C15, C14, C26, C24, C1, F9, F25, F8, C16, C12

28
C12H11F2NO2
F 1.14 1.01 3.05
H -1.08 -1.32 1.89
H 1.27 -1.37 1.41
H -3.89 -2.11 -1.23
C 1.15 -1.11 0.36
H 2.55 0.51 0.59
N 1.01 2.01 -1.41
C 1.06 1.99 2.11
C 1.63 0.78 -1.28
C 0.59 1.40 0.81
O -0.13 3.54 -0.11
F 2.31 2.50 1.97
H -3.39 -1.74 1.16
O 2.15 0.17 -2.17
C -2.60 -1.71 0.43
C -0.25 -1.41 -0.09
C -0.54 -1.63 -1.43
H -0.40 0.97 0.98
H 1.87 -1.70 -0.21
C -1.85 -1.88 -1.84
C 0.42 2.48 -0.25
H 0.98 2.52 -2.27
H 0.41 2.78 2.47
C -2.88 -1.91 -0.91
H 0.26 -1.61 -2.16
C -1.29 -1.46 0.84
H -2.06 -2.05 -2.89
C 1.54 0.37 0.19

Bonds of each atom but hydrogen, with their lengths:
F1: C8 1.36
C5: H3 1.09, C16 1.50, H19 1.09, C28 1.54
N7: C9 1.38, C21 1.38, H22 1.00
C8: F1 1.36, C10 1.50, F12 1.36, H23 1.08
C9: N7 1.38, O14 1.20, C28 1.53
C10: C8 1.50, H18 1.09, C21 1.52, C28 1.53
O11: C21 1.20
F12: C8 1.36
O14: C9 1.20
C15: H13 1.08, C24 1.38, C26 1.40
C16: C5 1.50, C17 1.39, C26 1.40
C17: C16 1.39, C20 1.40, H25 1.08
C20: C17 1.40, C24 1.39, H27 1.08
C21: N7 1.38, C10 1.52, O11 1.20
C24: H4 1.08, C15 1.38, C20 1.39
C26: H2 1.08, C15 1.40, C16 1.40
C28: C5 1.54, H6 1.10, C9 1.53, C10 1.53

Double bonds: C9=O14, O11=C21
Aromatic bonds: C15:C24, C15:C26, C16:C17, C16:C26, C17:C20, C20:C24

SMILES: O=C1NC(=O)[C@H](C(F)F)[C@H]1Cc1ccccc1

Atoms in the order of the SMILES: O14, C9, N7, C21, O11, C10, C8, F1, F12, C28, C5, C16, C26, C15, C24, C20, C17

18
C6H5NO6
C 2.64 -0.61 -1.61
H 3.32 -0.09 -2.26
O -2.09 1.32 -0.05
C -0.86 0.77 0.30
C 2.77 -1.69 -0.79
H 3.67 -2.27 -0.64
C 1.49 -1.88 -0.18
C -0.73 -0.54 -0.45
O 1.37 -0.12 -1.55
C 0.69 -0.91 -0.67
O -2.95 3.27 2.58
O -2.29 2.54 0.62
H -1.28 -0.48 -1.38
O -2.88 1.11 2.30
H -1.21 -1.30 0.17
N -2.76 2.25 2.00
H 1.21 -2.63 0.54
O -0.11 1.26 1.07

Bonds of each atom but hydrogen, with their lengths:
C1: H2 1.07, C5 1.36, O9 1.36
O3: C4 1.39, O12 1.41
C4: O3 1.39, C8 1.52, O18 1.18
C5: C1 1.36, H6 1.08, C7 1.43
C7: C5 1.43, C10 1.35, H17 1.08
C8: C4 1.52, C10 1.48, H13 1.08, H15 1.09
O9: C1 1.36, C10 1.36
C10: C7 1.35, C8 1.48, O9 1.36
O11: N16 1.19
O12: O3 1.41, N16 1.49
O14: N16 1.18
N16: O11 1.19, O12 1.49, O14 1.18
O18: C4 1.18

Double bonds: C4=O18, O14=N16
Aromatic bonds: C1:C5, C1:O9, C5:C7, C7:C10, O9:C10

SMILES: O=C(Cc1ccco1)OO[N+](=O)[O-]

Atoms in the order of the SMILES: O18, C4, C8, C10, C7, C5, C1, O9, O3, O12, N16, O14, O11